**Effects of one substituent (computed, isolated molecules, 298.15 K, ±0.02 eV)**

Bond dissociation enthalpy:

substituent: molecule; product; bond dissociation enthalpy (eV)
tert-butyl: CC(C)(C)c1ccccc1; CC(C)(C)c1[c]cccc1 + [H]; 4.823
vinyl: C=Cc1ccccc1; C=Cc1[c]cccc1 + [H]; 4.862
methyl: Cc1ccccc1; Cc1[c]cccc1 + [H]; 4.874
phenyl: c1ccc(-c2ccccc2)cc1; [c]1ccccc1-c1ccccc1 + [H]; 4.880
hydroxymethyl: OCc1ccccc1; OCc1[c]cccc1 + [H]; 4.885
mercapto: Sc1ccccc1; Sc1[c]cccc1 + [H]; 4.891
acetamido: CC(=O)Nc1ccccc1; CC(=O)Nc1[c]cccc1 + [H]; 4.895
hydroxy: Oc1ccccc1; Oc1[c]cccc1 + [H]; 4.910
formyl: O=Cc1ccccc1; O=Cc1[c]cccc1 + [H]; 4.915
acetoxy: CC(=O)Oc1ccccc1; CC(=O)Oc1[c]cccc1 + [H]; 4.939
ethynyl: C#Cc1ccccc1; C#Cc1[c]cccc1 + [H]; 4.941
bromo: Brc1ccccc1; Brc1[c]cccc1 + [H]; 4.944

substituent: molecule; product; bond dissociation enthalpy (eV)
methyl: CCNC(=O)OCC(=O)O; CCNC(=O)O[CH]C(=O)O + [H]; 3.964
ethyl: CCCNC(=O)OCC(=O)O; CCCNC(=O)O[CH]C(=O)O + [H]; 3.995
mercapto: O=C(O)COC(=O)NCS; O=C(O)[CH]OC(=O)NCS + [H]; 4.009
vinyl: C=CCNC(=O)OCC(=O)O; C=CCNC(=O)O[CH]C(=O)O + [H]; 4.011
hydroxy: O=C(O)COC(=O)NCO; O=C(O)[CH]OC(=O)NCO + [H]; 4.017
chloro: O=C(O)COC(=O)NCCl; O=C(O)[CH]OC(=O)NCCl + [H]; 4.023
aminomethyl: NCCNC(=O)OCC(=O)O; NCCNC(=O)O[CH]C(=O)O + [H]; 4.037
cyano: N#CCNC(=O)OCC(=O)O; N#CCNC(=O)O[CH]C(=O)O + [H]; 4.038
nitro: O=C(O)COC(=O)NC[N+](=O)[O-]; O=C(O)[CH]OC(=O)NC[N+](=O)[O-] + [H]; 4.053
fluoro: O=C(O)COC(=O)NCF; O=C(O)[CH]OC(=O)NCF + [H]; 4.061
hydroxymethyl: O=C(O)COC(=O)NCCO; O=C(O)[CH]OC(=O)NCCO + [H]; 4.066
methoxycarbonyl: COC(=O)CNC(=O)OCC(=O)O; COC(=O)CNC(=O)O[CH]C(=O)O + [H]; 4.077

Hydration of the carbonyl group with O:

substituent: molecule; product; reaction enthalpy (eV)
amino: NCC(=O)Cc1ccc(F)cc1; NCC(O)(O)Cc1ccc(F)cc1; -0.435
acetoxy: CC(=O)OCC(=O)Cc1ccc(F)cc1; CC(=O)OCC(O)(O)Cc1ccc(F)cc1; -0.364
cyanomethyl: N#CCCC(=O)Cc1ccc(F)cc1; N#CCCC(O)(O)Cc1ccc(F)cc1; -0.314
H: CC(=O)Cc1ccc(F)cc1; CC(O)(O)Cc1ccc(F)cc1; -0.309
silyl: O=C(C[SiH3])Cc1ccc(F)cc1; OC(O)(C[SiH3])Cc1ccc(F)cc1; -0.228
isopropyl: CC(C)CC(=O)Cc1ccc(F)cc1; CC(C)CC(O)(O)Cc1ccc(F)cc1; -0.188